Calculated heats of reaction (gas phase, 298.15 K, ±0.6 kcal/mol)

{"reaction": "C=CC1CN(O)CCO1 + Br → ON1CCOC(CCBr)C1", "type": "addition of hydrogen bromide to the C=C bond", "reaction_enthalpy_kcal_per_mol": -19.0, "gibbs_energy_of_reaction_kcal_per_mol": -8.2, "log10_k": 6.0}
{"reaction": "C=CC1CN(O)CCO1 + Cl → ON1CCOC(CCCl)C1", "type": "addition of hydrogen chloride to the C=C bond", "reaction_enthalpy_kcal_per_mol": -16.8, "gibbs_energy_of_reaction_kcal_per_mol": -6.2, "log10_k": 4.5}
{"reaction": "C=CC1CN(S)CCO1 + Br → CC(Br)C1CN(S)CCO1", "type": "addition of hydrogen bromide to the C=C bond", "reaction_enthalpy_kcal_per_mol": -19.3, "gibbs_energy_of_reaction_kcal_per_mol": -8.1, "log10_k": 6.0}
{"reaction": "C=CC1CN(S)CCO1 + ClCl → C=CC1CN(S)CC(Cl)O1 + Cl", "type": "chlorination of a saturated carbon", "reaction_enthalpy_kcal_per_mol": -32.0, "gibbs_energy_of_reaction_kcal_per_mol": -31.4, "log10_k": 23.0}
{"reaction": "C=CN1CCOC(F)C1 + Br → CC(Br)N1CCOC(F)C1", "type": "addition of hydrogen bromide to the C=C bond", "reaction_enthalpy_kcal_per_mol": -20.5, "gibbs_energy_of_reaction_kcal_per_mol": -9.9, "log10_k": 7.2}
{"reaction": "C=CN1CCOC(F)C1 + [H][H] → CCN1CCOC(F)C1", "type": "hydrogenation of the C=C bond", "reaction_enthalpy_kcal_per_mol": -25.7, "gibbs_energy_of_reaction_kcal_per_mol": -17.2, "log10_k": 12.6}
{"reaction": "C=CN1CCOC(N)C1 + O → NC1CN(CCO)CCO1", "type": "addition of water to the C=C bond", "reaction_enthalpy_kcal_per_mol": -1.5, "gibbs_energy_of_reaction_kcal_per_mol": 9.5, "log10_k": -7.0}
{"reaction": "C=CN1CCOC(N)C1 + ClCl → C=CN1CC(N)OCC1Cl + Cl", "type": "chlorination of a saturated carbon", "reaction_enthalpy_kcal_per_mol": -33.4, "gibbs_energy_of_reaction_kcal_per_mol": -32.9, "log10_k": 24.1}
{"reaction": "CC(=O)C1CNCCO1 + ClCl → CC(=O)C1(Cl)CNCCO1 + Cl", "type": "chlorination of a saturated carbon", "reaction_enthalpy_kcal_per_mol": -34.2, "gibbs_energy_of_reaction_kcal_per_mol": -33.5, "log10_k": 24.5}
{"reaction": "CC(=O)C1CNCCO1 + CO → COC(C)(O)C1CNCCO1", "type": "addition of methanol to the carbonyl group", "reaction_enthalpy_kcal_per_mol": -10.0, "gibbs_energy_of_reaction_kcal_per_mol": 3.6, "log10_k": -2.6}
{"reaction": "CC(C)N1CCOCC1 + C → CC + CCN1CCOCC1", "type": "exchange of groups with methane", "reaction_enthalpy_kcal_per_mol": 3.3, "gibbs_energy_of_reaction_kcal_per_mol": 2.3, "log10_k": -1.7}
{"reaction": "CC(C)N1CCOCC1 + ClCl → CC(CCl)N1CCOCC1 + Cl", "type": "chlorination of a saturated carbon", "reaction_enthalpy_kcal_per_mol": -28.2, "gibbs_energy_of_reaction_kcal_per_mol": -27.8, "log10_k": 20.4}
{"reaction": "CC1CN(Br)CCO1 + ClCl → CC1(Cl)CN(Br)CCO1 + Cl", "type": "chlorination of a saturated carbon", "reaction_enthalpy_kcal_per_mol": -32.8, "gibbs_energy_of_reaction_kcal_per_mol": -31.9, "log10_k": 23.4}
{"reaction": "CC1CN(Br)CCO1 + ClCl → ClCC1CN(Br)CCO1 + Cl", "type": "chlorination of a saturated carbon", "reaction_enthalpy_kcal_per_mol": -25.9, "gibbs_energy_of_reaction_kcal_per_mol": -25.6, "log10_k": 18.7}
{"reaction": "CC1CN(C)CCO1 + ClCl → CC1CN(CCl)CCO1 + Cl", "type": "chlorination of a saturated carbon", "reaction_enthalpy_kcal_per_mol": -33.9, "gibbs_energy_of_reaction_kcal_per_mol": -33.5, "log10_k": 24.6}
{"reaction": "CC1CN(C)CCO1 + ClCl → CC1CN(C)C(Cl)CO1 + Cl", "type": "chlorination of a saturated carbon", "reaction_enthalpy_kcal_per_mol": -32.2, "gibbs_energy_of_reaction_kcal_per_mol": -31.7, "log10_k": 23.2}